## Proton affinities (computed, isolated molecules, 298.15 K, machine-learned potential, ±2 kJ/mol)

### COc1ccc(C=CCS)cc1

ion formed: atom; proton affinity (kJ/mol)
COc1ccc(C=CC[SH2+])cc1: S; 818.5
C[OH+]c1ccc(C=CCS)cc1: O; 787.2

### CCC1CCC(=O)C(Cl)C1

CCC1CCC(=[OH+])C(Cl)C1: O; 838.6

### Cc1coc(C2CC2)n1

Cc1coc(C2CC2)[nH+]1: N; 937.8

### CC(=O)NCC(=O)CC(C)C

CC(=[OH+])NCC(=O)CC(C)C: O; 907.1

### O=C(O)C1C(=O)NC(=O)C1c1cccs1

O=C(O)C1C(=[OH+])NC(=O)C1c1cccs1: O; 838.4
O=C1NC(=O)C(c2cccs2)C1C(O)=[OH+]: O; 832.1
O=C(O)C1C(=O)NC(=[OH+])C1c1cccs1: O; 831.2

### CC(=O)Oc1coc(-c2ccccc2)n1

CC(=O)Oc1coc(-c2ccccc2)[nH+]1: N; 917.4

### C=C(C)C1=CCCC1Oc1ccccc1

C=C(C)C1=CCCC1[OH+]c1ccccc1: O; 846.3

### O=CC1CCNC1

O=CC1CC[NH2+]C1: N; 953.0

### NCCNC(=O)OCc1ccccc1

[NH3+]CCNC(=O)OCc1ccccc1: N; 973.2
NCCNC(=[OH+])OCc1ccccc1: O; 915.2

### COCCSSCC(N)=O

COCCSSCC(N)=[OH+]: O; 942.2

### C#COC1OCCC1F

C#COC1[OH+]CCC1F: O; 773.6

### CC(C)C1CCC(C(=O)O)C(C2CC2)C1

CC(C)C1CCC(C(O)=[OH+])C(C2CC2)C1: O; 836.2